## Enthalpies of homolysis of OCc1cc(C(F)(F)F)no1 (computed, gas phase, 298.15 K, ±2 kJ/mol)

bond,radicals formed,enthalpy of homolysis (kJ/mol)
C-O,[OH] (hydroxyl radical) + [CH2]c1cc(C(F)(F)F)no1,334.2
C-C,[CH2]O + FC(F)(F)c1c[c]on1,451.5
C-C,OCc1c[c]no1 + F[C](F)F,461.6
C-F,OCc1cc([C](F)F)no1 + [F] (fluorine atom),503.4
O-H,[O]Cc1cc(C(F)(F)F)no1 + [H] (hydrogen atom),443.9
C-H,O[CH]c1cc(C(F)(F)F)no1 + [H] (hydrogen atom),349.7
C-H,OCc1[c]c(C(F)(F)F)no1 + [H] (hydrogen atom),515.2